## Electron affinities of radicals, computed (isolated molecules, 298.15 K, ±0.5 kcal/mol)

| radical | anion | electron affinity (kcal/mol) |
| --- | --- | --- |
| C[Si](C)(C)[CH]C(=O)ON=CCO | C[Si](C)(C)[CH-]C(=O)ON=CCO | 57.3 |
| C[Si](C)(C)CC(=O)ON=CC[O] | C[Si](C)(C)CC(=O)ON=CC[O-] | 61.8 |
| [CH2]C(=O)NC(C)(C)CCO | [CH2-]C(=O)NC(C)(C)CCO | 45.3 |
| CC(=O)[N]C(C)(C)CCO | CC(=O)[N-]C(C)(C)CCO | 70.3 |
| O=C([CH]O)NCC1CC1 | O=C([CH-]O)NCC1CC1 | 24.1 |
| [O]CC(=O)NCC1CC1 | O=C(C[O-])NCC1CC1 | 59.9 |
| O=C(CO)[N]CC1CC1 | O=C(CO)[N-]CC1CC1 | 72.5 |